Calculated conformers (gas phase, atoms numbered as in the SMILES, hydrogens last, ±0.004 eV):

C[Si](C)(C)C[Si@](C)(COC(F)(F)F)CC(=O)c1nnn[nH]1:

| conformer | shape | energy above the lowest (eV) |
| --- | --- | --- |
| 1 | C1-Si2-C5-Si6 -40°; Si2-C5-Si6-C7 -53°; C5-Si6-C8-O9 -53°; Si6-C8-O9-C10 -175°; C8-O9-C10-F11 -64° | 0.000 |
| 2 | C1-Si2-C5-Si6 64°; Si2-C5-Si6-C7 -24°; C5-Si6-C8-O9 -178°; Si6-C8-O9-C10 180°; C8-O9-C10-F11 -61° | 0.047 |
| 3 | C1-Si2-C5-Si6 163°; Si2-C5-Si6-C7 168°; C5-Si6-C8-O9 -73°; Si6-C8-O9-C10 -177°; C8-O9-C10-F11 -180° | 0.048 |
| 4 | C1-Si2-C5-Si6 -75°; Si2-C5-Si6-C7 44°; C5-Si6-C8-O9 176°; Si6-C8-O9-C10 177°; C8-O9-C10-F11 -177° | 0.061 |
| 5 | C1-Si2-C5-Si6 -158°; Si2-C5-Si6-C7 -170°; C5-Si6-C8-O9 129°; Si6-C8-O9-C10 94°; C8-O9-C10-F11 59° | 0.137 |

CS(=O)(=O)CC#CCC#N:

| conformer | shape | energy above the lowest (eV) |
| --- | --- | --- |
| 1 | C1-S2-C5-C6 -59° | 0.000 |
| 2 | C1-S2-C5-C6 -60° | 0.008 |
| 3 | C1-S2-C5-C6 61° | 0.018 |
| 4 | C1-S2-C5-C6 61° | 0.026 |
| 5 | C1-S2-C5-C6 179° | 0.085 |

COCc1cc(-c2ccncc2)on1:

| conformer | shape | energy above the lowest (eV) |
| --- | --- | --- |
| 1 | C1-O2-C3-C4 -70°; O2-C3-C4-C5 -52°; C5-C6-C7-C8 -177° | 0.000 |
| 2 | C1-O2-C3-C4 180°; O2-C3-C4-C5 0°; C5-C6-C7-C8 180° | 0.037 |
| 3 | C1-O2-C3-C4 68°; O2-C3-C4-C5 -86°; C5-C6-C7-C8 -5° | 0.098 |
| 4 | C1-O2-C3-C4 -80°; O2-C3-C4-C5 -145°; C5-C6-C7-C8 173° | 0.135 |

COC(=O)[C@H]1CC(=O)N(C(F)(F)F)C1:

| conformer | shape | energy above the lowest (eV) |
| --- | --- | --- |
| 1 | C1-O2-C3-O4 0°; O2-C3-C5-C6 174°; C7-N9-C10-F11 -59° | 0.000 |
| 2 | C1-O2-C3-O4 0°; O2-C3-C5-C6 60°; C7-N9-C10-F11 -180° | 0.003 |
| 3 | C1-O2-C3-O4 -1°; O2-C3-C5-C6 -177°; C7-N9-C10-F11 57° | 0.012 |
| 4 | C1-O2-C3-O4 0°; O2-C3-C5-C6 -168°; C7-N9-C10-F11 177° | 0.013 |
| 5 | C1-O2-C3-O4 1°; O2-C3-C5-C6 58°; C7-N9-C10-F11 -64° | 0.014 |

C1CO[C@H](NC[C@H]2CNCO2)C[C@@H]2CCS[C@H]2C1:

| conformer | shape | energy above the lowest (eV) |
| --- | --- | --- |
| 1 | O3-C4-N5-C6 57°; C4-N5-C6-C7 80°; N5-C6-C7-C8 176° | 0.000 |
| 2 | O3-C4-N5-C6 56°; C4-N5-C6-C7 -90°; N5-C6-C7-C8 -167° | 0.040 |
| 3 | O3-C4-N5-C6 -56°; C4-N5-C6-C7 170°; N5-C6-C7-C8 -178° | 0.041 |
| 4 | O3-C4-N5-C6 59°; C4-N5-C6-C7 178°; N5-C6-C7-C8 -64° | 0.050 |
| 5 | O3-C4-N5-C6 69°; C4-N5-C6-C7 177°; N5-C6-C7-C8 -179° | 0.077 |

C1CO[C@H](NC[C@@H]2CNCO2)C[C@H]2CCS[C@H]2C1:

| conformer | shape | energy above the lowest (eV) |
| --- | --- | --- |
| 1 | O3-C4-N5-C6 69°; C4-N5-C6-C7 -178°; N5-C6-C7-C8 65° | 0.000 |
| 2 | O3-C4-N5-C6 51°; C4-N5-C6-C7 -172°; N5-C6-C7-C8 172° | 0.045 |
| 3 | O3-C4-N5-C6 63°; C4-N5-C6-C7 98°; N5-C6-C7-C8 51° | 0.056 |
| 4 | O3-C4-N5-C6 63°; C4-N5-C6-C7 97°; N5-C6-C7-C8 61° | 0.064 |
| 5 | O3-C4-N5-C6 -64°; C4-N5-C6-C7 180°; N5-C6-C7-C8 64° | 0.113 |